Bond lengths and angles (computed, gas phase, atoms numbered as in the SMILES, hydrogens last):

N#CC/C=C/[C@H]1C[C@H]1C(F)F

bond: length (Å)
N1#C2: 1.156
C2-C3: 1.466
C3-C4: 1.503
C4=C5: 1.332
C5-C6: 1.482
C6-C7: 1.498
C7-C8: 1.502
C8-C9: 1.486
C9-F10: 1.363
C9-F11: 1.360
C8-C6: 1.511

angle: value (degrees)
N1-C2-C3: 178.4
C2-C3-C4: 111.3
C3-C4-C5: 123.1
C4-C5-C6: 124.8
C5-C6-C7: 121.9
C5-C6-C8: 120.8
C7-C6-C8: 59.9
C6-C7-C8: 60.5
C7-C8-C9: 118.3
C7-C8-C6: 59.6
C9-C8-C6: 119.2
C8-C9-F10: 110.1
C8-C9-F11: 110.2
F10-C9-F11: 106.5

N#CC/C=C/[C@H]1C[C@@H]1C(F)F

bond: length (Å)
N1#C2: 1.156
C2-C3: 1.462
C3-C4: 1.505
C4=C5: 1.331
C5-C6: 1.481
C6-C7: 1.500
C7-C8: 1.501
C8-C9: 1.491
C9-F10: 1.361
C9-F11: 1.362
C8-C6: 1.508

angle: value (degrees)
N1-C2-C3: 178.7
C2-C3-C4: 113.2
C3-C4-C5: 125.1
C4-C5-C6: 124.5
C5-C6-C7: 122.1
C5-C6-C8: 119.2
C7-C6-C8: 59.9
C6-C7-C8: 60.3
C7-C8-C9: 119.7
C7-C8-C6: 59.8
C9-C8-C6: 119.9
C8-C9-F10: 110.8
C8-C9-F11: 110.0
F10-C9-F11: 106.8

N#CC/C=C\[C@H]1C[C@H]1C(F)F

bond: length (Å)
N1#C2: 1.156
C2-C3: 1.466
C3-C4: 1.513
C4=C5: 1.335
C5-C6: 1.480
C6-C7: 1.506
C7-C8: 1.495
C8-C9: 1.492
C9-F10: 1.361
C9-F11: 1.363
C8-C6: 1.515

angle: value (degrees)
N1-C2-C3: 177.7
C2-C3-C4: 111.5
C3-C4-C5: 123.5
C4-C5-C6: 123.8
C5-C6-C7: 120.6
C5-C6-C8: 121.8
C7-C6-C8: 59.3
C6-C7-C8: 60.6
C7-C8-C9: 121.1
C7-C8-C6: 60.0
C9-C8-C6: 121.0
C8-C9-F10: 109.4
C8-C9-F11: 111.3
F10-C9-F11: 106.6

N#CC/C=C\[C@H]1C[C@@H]1C(F)F

bond: length (Å)
N1#C2: 1.156
C2-C3: 1.466
C3-C4: 1.513
C4=C5: 1.335
C5-C6: 1.473
C6-C7: 1.506
C7-C8: 1.494
C8-C9: 1.493
C9-F10: 1.363
C9-F11: 1.363
C8-C6: 1.511

angle: value (degrees)
N1-C2-C3: 177.8
C2-C3-C4: 111.6
C3-C4-C5: 123.4
C4-C5-C6: 124.6
C5-C6-C7: 120.4
C5-C6-C8: 118.5
C7-C6-C8: 59.4
C6-C7-C8: 60.5
C7-C8-C9: 120.1
C7-C8-C6: 60.1
C9-C8-C6: 118.4
C8-C9-F10: 109.8
C8-C9-F11: 110.4
F10-C9-F11: 106.7

N#CC/C=C\[C@H]1C[C@@H]1CC#N

bond: length (Å)
N1#C2: 1.156
C2-C3: 1.466
C3-C4: 1.513
C4=C5: 1.335
C5-C6: 1.474
C6-C7: 1.508
C7-C8: 1.495
C8-C9: 1.515
C9-C10: 1.462
C10#N11: 1.156
C8-C6: 1.511

angle: value (degrees)
N1-C2-C3: 177.9
C2-C3-C4: 111.5
C3-C4-C5: 123.2
C4-C5-C6: 124.3
C5-C6-C7: 120.6
C5-C6-C8: 119.0
C7-C6-C8: 59.4
C6-C7-C8: 60.4
C7-C8-C9: 122.2
C7-C8-C6: 60.2
C9-C8-C6: 119.9
C8-C9-C10: 112.1
C9-C10-N11: 177.6

N#CC/C=C/[C@H]1C[C@H]1c1ccccc1

bond: length (Å)
N1#C2: 1.156
C2-C3: 1.462
C3-C4: 1.505
C4=C5: 1.333
C5-C6: 1.470
C6-C7: 1.511
C7-C8: 1.495
C8-C9: 1.490
C9:C10: 1.397
C10:C11: 1.388
C11:C12: 1.392
C12:C13: 1.389
C13:C14: 1.392
C8-C6: 1.522
C14:C9: 1.392

angle: value (degrees)
N1-C2-C3: 179.2
C2-C3-C4: 113.3
C3-C4-C5: 125.1
C4-C5-C6: 123.7
C5-C6-C7: 118.9
C5-C6-C8: 119.4
C7-C6-C8: 59.1
C6-C7-C8: 60.8
C7-C8-C9: 121.7
C7-C8-C6: 60.1
C9-C8-C6: 120.2
C8-C9-C10: 119.3
C8-C9-C14: 122.0
C10-C9-C14: 118.7